Geometry and vibrations, calculated (isolated molecules, Å, at the energy minimum)

CC[C@@]12C[C@@H](S(N)(=O)=O)C[C@@H]1[C@@H]2N(C)[C@@H](C)NCc1ccccn1, C17H28N4O2S

52
CC[C@@]12C[C@@H](S(N)(=O)=O)C[C@@H]1[C@@H]2N(C)[C@@H](C)NCc1ccccn1
H -1.76 -1.40 -3.57
C -0.83 -1.58 -3.00
H 1.98 1.57 -1.90
C -0.27 -0.86 1.19
H 2.89 0.71 1.30
C 0.49 -2.01 0.52
C -0.58 -3.05 0.13
H -0.75 -3.74 0.95
O 1.12 -3.25 2.75
S 1.73 -2.65 1.60
H 1.64 5.40 0.80
H -2.37 0.76 -3.41
H 3.61 2.33 3.05
H 1.70 0.28 -0.73
H -0.37 -1.04 2.26
N 2.40 -3.87 0.71
C -1.83 -2.23 -0.09
H -1.60 2.32 -3.14
C -2.77 -0.23 1.36
N -0.69 -0.72 -1.83
C -1.66 -0.89 0.58
C 1.45 1.31 -0.97
N 0.01 1.44 -1.11
H 0.23 0.10 1.05
H -2.78 -2.75 -0.04
H -0.21 2.42 -1.21
H -2.49 1.77 0.56
N 1.57 3.51 -0.01
H -2.76 -0.68 -1.28
H 0.15 0.67 -3.07
H -2.83 -0.70 2.35
H 2.96 4.73 2.79
H -0.26 -3.63 -0.74
H -1.63 1.48 2.06
H -0.84 -2.62 -2.69
C 3.04 2.66 2.19
C 2.68 4.00 2.06
H -3.38 1.72 2.10
H 0.02 -1.42 -3.67
C 1.94 4.37 0.94
H 3.36 -3.67 0.48
C 1.92 2.23 0.13
H -2.49 1.55 -1.83
H 2.30 -4.76 1.19
C -2.56 1.27 1.53
H 1.02 -1.67 -0.36
C -1.78 -0.97 -0.92
C 2.65 1.76 1.21
H -3.72 -0.42 0.86
C -1.83 1.37 -2.68
O 2.73 -1.63 1.75
C -0.55 0.69 -2.22

Frequencies (harmonic, cm-1): 25, 36, 46, 53, 55, 74, 81, 99, 105, 124, 138, 150, 181, 185, 198, 212, 213, 231, 247, 254, 267, 275, 307, 318, 335, 350, 362, 398, 410, 413, 436, 467, 494, 507, 531, 535, 560, 574, 597, 626, 642, 648, 662, 761, 763, 777, 787, 788, 796, 827, 852, 879, 886, 899, 922, 923, 957, 961, 968, 983, 995, 1006, 1016, 1021, 1028, 1043, 1056, 1069, 1071, 1085, 1091, 1101, 1111, 1119, 1125, 1138, 1155, 1163, 1170, 1177, 1183, 1199, 1208, 1212, 1230, 1239, 1259, 1267, 1276, 1285, 1292, 1314, 1332, 1343, 1347, 1354, 1362, 1370, 1375, 1391, 1392, 1408, 1417, 1420, 1452, 1472, 1478, 1486, 1489, 1492, 1499, 1501, 1505, 1507, 1509, 1513, 1514, 1519, 1524, 1592, 1620, 1644, 2943, 2948, 2962, 3018, 3036, 3041, 3042, 3049, 3049, 3059, 3077, 3100, 3103, 3115, 3119, 3122, 3128, 3129, 3131, 3144, 3168, 3170, 3188, 3200, 3211, 3523, 3537, 3650
Zero-point energy: 281.1 kcal/mol
Entropy at 298.15 K (vibrations below 60 cm^-1 counted as 60): 688.5 J/(mol K)
Rotational constants (GHz): 0.252, 0.198, 0.144

CC[C@@]12C[C@@H](S(N)(=O)=O)C[C@@H]1[C@H]2N(C)[C@H](C)NCc1ccccn1, C17H28N4O2S

52
CC[C@@]12C[C@@H](S(N)(=O)=O)C[C@@H]1[C@H]2N(C)[C@H](C)NCc1ccccn1
H -1.30 2.35 0.84
H -0.21 -3.26 2.73
C -0.92 -1.87 -1.23
H 0.11 -2.12 -0.98
H 4.13 -2.00 0.67
H -1.69 -3.71 -0.40
H -2.91 -2.46 -0.55
H -1.70 -2.36 0.72
H -0.11 -1.61 4.58
O -4.73 2.31 -1.90
N -4.06 3.49 0.18
H 4.25 0.25 0.34
H 1.15 -1.06 -2.99
N 1.41 -0.03 -1.20
H -3.22 -0.39 -1.31
C -1.86 -2.64 -0.32
C -0.67 0.37 0.14
C -1.08 -0.37 -1.10
H -1.08 -2.16 -2.27
C 2.43 -0.54 2.62
H -0.02 1.49 -1.67
H 1.65 0.17 4.49
H 2.70 -2.14 -0.34
S -4.18 2.05 -0.61
H 1.78 0.58 -3.21
C 0.59 -1.55 3.76
H 1.88 0.92 0.53
C 2.93 1.97 -1.01
C 2.29 -1.50 1.62
H 3.60 2.47 -0.31
C -1.71 1.41 0.48
C 1.56 -0.56 3.71
H -2.06 2.41 -1.43
H -2.41 0.40 -2.67
N 1.35 -2.45 1.66
H -2.38 1.01 1.24
H -0.17 -0.17 0.94
N 3.53 -0.22 -0.18
H 3.48 1.77 -1.93
H 2.11 2.65 -1.23
O -4.78 1.11 0.29
H 3.20 0.21 2.55
H 2.84 -0.69 -2.57
C 2.40 0.68 -0.40
C -2.48 1.60 -0.84
C 1.82 -0.31 -2.57
C 0.53 -2.47 2.72
H -4.45 4.24 -0.38
H -4.49 3.43 1.09
C 3.19 -1.51 0.40
C -2.38 0.25 -1.59
C 0.11 0.55 -1.14

Frequencies (harmonic, cm-1): 23, 27, 43, 50, 55, 71, 80, 93, 109, 122, 149, 154, 168, 194, 198, 204, 219, 223, 245, 259, 264, 282, 301, 311, 329, 355, 373, 397, 410, 415, 430, 449, 488, 507, 519, 536, 554, 577, 615, 618, 623, 654, 660, 710, 720, 754, 765, 789, 813, 819, 835, 862, 896, 900, 904, 922, 949, 958, 965, 978, 993, 1007, 1009, 1012, 1019, 1033, 1061, 1067, 1071, 1085, 1091, 1097, 1107, 1110, 1113, 1130, 1147, 1164, 1164, 1185, 1189, 1190, 1223, 1230, 1238, 1254, 1257, 1270, 1286, 1289, 1300, 1309, 1326, 1330, 1337, 1342, 1364, 1373, 1385, 1398, 1403, 1406, 1414, 1428, 1443, 1465, 1473, 1478, 1480, 1490, 1493, 1499, 1503, 1504, 1507, 1509, 1511, 1512, 1525, 1592, 1618, 1639, 2966, 2987, 3010, 3020, 3036, 3036, 3048, 3049, 3053, 3081, 3087, 3092, 3102, 3108, 3109, 3113, 3115, 3116, 3130, 3133, 3169, 3175, 3177, 3194, 3210, 3534, 3553, 3646
Zero-point energy: 280.8 kcal/mol
Entropy at 298.15 K (vibrations below 60 cm^-1 counted as 60): 690.9 J/(mol K)
Rotational constants (GHz): 0.346, 0.138, 0.125

S/C=C/C=C/C=C/c1ccncc1, C11H11NS

24
S/C=C/C=C/C=C/c1ccncc1
C -1.05 -2.46 -1.22
H -0.93 0.23 -0.64
C -1.38 -3.70 -1.74
N -0.68 -4.82 -1.52
H 1.69 -3.47 0.45
S 0.22 6.51 1.47
H -1.68 -1.61 -1.45
H 1.29 1.26 1.26
H 1.39 -1.14 0.83
C 0.33 3.77 1.02
C -0.06 0.13 0.00
H -1.13 5.04 0.17
C 0.43 1.34 0.62
C -0.15 2.55 0.42
C 0.40 -4.70 -0.74
H -2.26 -3.81 -2.37
C -0.26 4.96 0.81
H 0.96 -5.60 -0.56
H 1.20 3.71 1.67
H -1.01 2.62 -0.23
C 0.81 -3.50 -0.17
H 1.28 6.06 2.15
C 0.08 -2.33 -0.41
C 0.52 -1.07 0.19

Frequencies (harmonic, cm-1): 24, 44, 45, 103, 130, 164, 207, 220, 266, 271, 315, 362, 384, 405, 449, 536, 559, 622, 677, 745, 788, 803, 816, 859, 865, 876, 897, 930, 966, 968, 980, 1002, 1007, 1018, 1089, 1108, 1164, 1172, 1213, 1236, 1249, 1266, 1284, 1312, 1324, 1332, 1355, 1378, 1445, 1530, 1593, 1616, 1639, 1661, 1674, 2703, 3140, 3145, 3146, 3151, 3158, 3170, 3172, 3173, 3190, 3202
Zero-point energy: 117.7 kcal/mol
Entropy at 298.15 K (vibrations below 60 cm^-1 counted as 60): 474.3 J/(mol K)
Rotational constants (GHz): 4.424, 0.155, 0.150

S/C=C/C=C/C=C\c1ccncc1, C11H11NS

24
S/C=C/C=C/C=C\c1ccncc1
H 2.25 -2.12 -2.36
C 2.43 -1.85 -1.32
C -2.52 1.83 -0.92
C 3.94 -1.53 0.34
H 0.35 -1.65 -0.85
S -4.30 3.37 -2.38
H -1.27 -0.14 2.43
C 0.54 -0.95 1.82
H 4.98 -1.52 0.65
H -1.81 1.88 -1.73
H -2.85 1.05 1.08
H 0.71 -1.33 2.82
N 3.71 -1.83 -0.94
C -0.58 -0.24 1.60
C 1.36 -1.58 -0.48
C -0.95 0.46 0.39
H -0.24 0.50 -0.42
H -3.21 3.23 -3.15
C 2.94 -1.25 1.26
C 1.61 -1.24 0.85
C -2.14 1.09 0.26
H -4.43 2.40 -0.21
C -3.71 2.45 -1.03
H 3.20 -1.01 2.29

Frequencies (harmonic, cm-1): 31, 42, 84, 93, 120, 190, 209, 237, 255, 280, 321, 386, 395, 455, 460, 534, 556, 673, 701, 747, 768, 799, 804, 820, 865, 884, 893, 937, 967, 979, 984, 1004, 1007, 1020, 1090, 1098, 1108, 1178, 1212, 1224, 1243, 1251, 1283, 1312, 1324, 1330, 1360, 1438, 1450, 1529, 1588, 1610, 1642, 1659, 1668, 2703, 3140, 3147, 3150, 3168, 3171, 3172, 3172, 3173, 3193, 3204
Zero-point energy: 117.9 kcal/mol
Entropy at 298.15 K (vibrations below 60 cm^-1 counted as 60): 471.2 J/(mol K)
Rotational constants (GHz): 1.707, 0.211, 0.193

CP(C)[C@H]1C=C[C@H](CC(=O)O)C=C1, C10H15O2P

28
CP(C)[C@H]1C=C[C@H](CC(=O)O)C=C1
H -3.03 -0.76 1.63
H 0.04 -2.16 1.68
H 1.11 -2.77 -0.48
H 0.02 1.91 0.83
H -2.30 -0.12 -0.74
C 2.37 1.49 -0.54
C 0.83 -1.75 -0.25
H 3.06 1.27 -1.36
H 2.89 1.20 0.38
H -3.27 -1.41 -1.48
H 2.11 -0.96 -1.71
H 0.56 1.12 -1.57
C -2.28 -1.14 -1.11
P -1.80 -2.34 0.18
H -1.58 -1.21 -1.95
H -0.95 0.10 2.07
C 1.07 0.71 -0.70
O 3.28 3.63 -0.10
H 3.08 4.57 -0.16
O 1.18 3.56 -0.89
C -0.21 -1.55 0.80
C 1.38 -0.74 -0.94
C -0.35 -0.12 1.19
C 0.19 0.89 0.51
H -3.95 -2.24 1.28
C -2.96 -1.85 1.51
C 2.18 2.98 -0.54
H -2.65 -2.29 2.46

Frequencies (harmonic, cm-1): 22, 38, 50, 86, 105, 148, 169, 185, 201, 233, 249, 295, 340, 362, 383, 453, 508, 525, 580, 590, 642, 664, 677, 701, 729, 750, 788, 831, 847, 883, 898, 909, 917, 960, 968, 986, 997, 1006, 1034, 1098, 1116, 1160, 1172, 1189, 1217, 1226, 1281, 1312, 1326, 1332, 1344, 1370, 1408, 1422, 1445, 1464, 1465, 1468, 1479, 1482, 1676, 1724, 1815, 3007, 3012, 3029, 3032, 3045, 3100, 3118, 3120, 3123, 3128, 3147, 3161, 3173, 3181, 3770
Zero-point energy: 145.6 kcal/mol
Entropy at 298.15 K (vibrations below 60 cm^-1 counted as 60): 499.2 J/(mol K)
Rotational constants (GHz): 1.725, 0.319, 0.305

C=CCOc1cnnc(SC)c1, C8H10N2OS

22
C=CCOc1cnnc(SC)c1
H -3.45 -1.94 1.72
N 0.43 -2.24 1.40
N -0.85 -2.05 1.02
H 1.39 0.85 -2.20
C -1.12 -1.07 0.18
S -2.79 -0.81 -0.30
H -3.26 -3.07 0.36
H 3.02 1.40 -1.84
C 1.50 2.56 -0.90
H 1.43 2.11 1.15
H -0.46 0.60 -1.04
O 2.22 0.28 -0.40
C -0.16 -0.20 -0.38
H 1.33 3.31 -1.67
H 0.89 3.81 0.67
C -3.62 -2.09 0.65
C 1.13 -0.42 0.01
H 2.38 -1.67 1.25
C 1.26 2.84 0.38
C 2.03 1.26 -1.41
C 1.38 -1.46 0.92
H -4.68 -1.99 0.42

Frequencies (harmonic, cm-1): 50, 56, 77, 121, 158, 174, 190, 211, 245, 293, 360, 413, 445, 450, 544, 580, 610, 652, 713, 742, 745, 864, 899, 916, 935, 951, 984, 993, 1003, 1011, 1028, 1057, 1082, 1127, 1156, 1240, 1289, 1316, 1337, 1361, 1405, 1415, 1430, 1454, 1463, 1481, 1504, 1578, 1630, 1702, 3029, 3064, 3096, 3155, 3163, 3165, 3172, 3198, 3215, 3252
Zero-point energy: 107.1 kcal/mol
Entropy at 298.15 K (vibrations below 60 cm^-1 counted as 60): 457.1 J/(mol K)
Rotational constants (GHz): 1.450, 0.500, 0.408